Calculated electron affinities of radicals (isolated molecules, 298.15 K, from a machine-learned potential, ±0.6 kcal/mol):

radical: anion; electron affinity (kcal/mol)
[CH2]C(=O)OC(=C)COC=CC1CO1: C=C(COC=CC1CO1)OC([CH2-])=O; 54.7